Computed bonds broken and formed (gas phase, 298.15 K, bond dissociation enthalpies in kJ/mol, from a machine-learned potential, ±2 kJ/mol):

C=NC(=O)CCC(C)=O + CCl -> C=NC(=O)CCC + CC(=O)Cl
Broken: C-C in C=NC(=O)CCC(C)=O 360.9, C-Cl in CCl 349.7
Formed: C-C in C=NC(=O)CCC 374.8, C-Cl in CC(=O)Cl 352.4
ΔH = 710.6 - 727.2 = -16.6 kJ/mol

NCC1CCCC1Br + O -> OC1CCCC1Br + CN
Broken: C-C in NCC1CCCC1Br 322.3, O-H in O 496.4
Formed: C-O in OC1CCCC1Br 378.9, C-H in CN 387.8
ΔH = 818.7 - 766.7 = 52.0 kJ/mol

CCCCO + OO -> OCCCO + CO
Broken: C-C in CCCCO 374.1, O-O in OO 209.5
Formed: C-O in OCCCO 401.1, C-O in CO 384.1
ΔH = 583.6 - 785.2 = -201.6 kJ/mol